Calculated forces (nN, ±0.014) and positions (pm), distorted molecules. Atoms in the order of the SMILES, hydrogens last

OC/C=C/CCO

Energy above the relaxed shape: 95 zJ

{"atoms": ["O", "C", "C", "C", "C", "C", "O", "H", "H", "H", "H", "H", "H", "H", "H", "H", "H"],
 "forces": [[-0.027, -0.009, -0.027], [0.123, 0.004, -0.007], [-0.09, 0.281, -0.356], [1.594, -0.993, 1.733], [-13.542, 2.314, -7.938], [1.722, 0.417, 1.35], [-0.079, -0.329, -0.207], [0.012, 0.02, 0.011], [-0.015, 0.008, 0.001], [-0.019, -0.012, -0.019], [0.023, 0.028, 0.002], [-0.152, -0.367, 0.379], [2.131, -0.566, -0.254], [8.224, -1.259, 5.202], [-0.065, -0.186, -0.134], [0.168, 0.596, 0.281], [-0.013, 0.056, -0.017]],
 "positions": [[183.0, 160.6, -205.4], [89.6, 200.1, -105.6], [71.5, 95.9, 0.0], [-46.9, 43.6, 32.7], [-57.1, -63.2, 144.0], [-106.7, -194.6, 73.4], [-2.6, -247.2, -6.8], [150.4, 79.9, -245.7], [-7.1, 225.5, -150.0], [131.4, 291.0, -62.4], [161.2, 63.7, 51.9], [-135.2, 77.0, -21.4], [-147.8, -31.1, 205.1], [23.0, -75.4, 195.4], [-125.8, -269.0, 150.5], [-198.5, -182.5, 14.8], [28.7, -176.2, -63.4]]}

O=C(O)C[C@H](CO)OP(=O)(O)O

Energy above the relaxed shape: 54 zJ

{"atoms": ["O", "C", "O", "C", "C", "C", "O", "O", "P", "O", "O", "O", "H", "H", "H", "H", "H", "H", "H", "H", "H"],
 "forces": [[-0.013, -0.554, 0.193], [-0.507, 0.373, -1.772], [-1.11, 0.093, 3.097], [1.752, 0.999, 3.41], [0.891, -0.568, -2.499], [-3.393, -2.025, -0.115], [-0.392, -2.678, -0.696], [0.163, 0.744, 0.923], [2.457, 0.69, 0.843], [0.65, -0.645, -2.089], [-0.31, -0.729, 0.038], [-2.594, 0.341, 0.482], [1.461, 0.55, -1.949], [-1.568, -1.117, -2.705], [-0.01, -0.362, 0.187], [0.158, 0.304, 1.083], [0.777, 0.068, 0.394], [1.284, 1.59, 0.153], [0.617, 2.926, 1.047], [-0.15, 0.111, 0.055], [-0.165, -0.112, -0.081]],
 "positions": [[-211.9, 19.9, 152.1], [-130.0, 108.5, 139.8], [-107.2, 197.3, 233.9], [-50.0, 133.7, 14.1], [79.7, 54.2, 22.7], [167.9, 78.0, -104.3], [91.8, 71.9, -223.6], [55.4, -85.3, 47.7], [-16.3, -189.4, -46.7], [43.5, -196.1, -178.1], [1.6, -318.6, 40.0], [-163.4, -152.3, -47.4], [-165.0, 173.3, 312.3], [-107.0, 106.8, -67.8], [-25.8, 240.2, 5.8], [140.5, 85.4, 105.3], [246.1, 3.5, -107.4], [201.5, 177.9, -97.5], [74.2, -26.2, -244.8], [69.9, -375.8, 3.6], [-192.9, -98.6, 29.9]]}

C=C[C@H](CCO)O/C=C\CC(=O)O

Energy above the relaxed shape: 176 zJ

{"atoms": ["C", "C", "C", "C", "C", "O", "O", "C", "C", "C", "C", "O", "O", "H", "H", "H", "H", "H", "H", "H", "H", "H", "H", "H", "H", "H", "H"],
 "forces": [[3.34, 3.539, 0.206], [-3.823, -2.014, -1.094], [-1.203, -0.067, 2.199], [0.771, 4.055, -0.668], [0.647, -2.088, -4.304], [0.193, -1.3, 2.684], [2.649, 0.485, 2.162], [-3.813, -2.072, -4.709], [1.638, 1.144, 3.545], [-6.929, 7.424, 2.804], [6.496, -2.908, -5.417], [-1.013, 1.789, 0.399], [-1.548, -0.329, 1.936], [-0.408, -0.907, -0.046], [-0.797, -1.283, 0.012], [1.517, -1.193, -0.07], [-0.89, 1.028, -0.919], [-0.036, 0.062, -0.695], [-0.773, -1.954, -0.265], [-1.089, -0.026, 2.602], [0.277, 0.304, 0.424], [0.538, 1.888, -1.438], [1.017, 0.532, 0.301], [0.378, -0.002, -0.243], [1.693, -1.933, 2.572], [0.51, -3.859, -0.86], [0.66, -0.315, -1.121]],
 "positions": [[-257.7, -182.1, -152.7], [-129.7, -141.1, -128.4], [-91.5, -2.9, -99.9], [6.1, 58.5, -192.6], [144.7, 1.2, -202.1], [234.1, 35.5, -102.3], [-33.7, 0.6, 28.5], [-110.5, -7.7, 139.5], [-74.1, 23.2, 259.6], [61.7, 77.0, 299.7], [154.1, 79.5, 195.7], [217.0, -23.1, 166.1], [174.8, 193.9, 127.7], [-331.6, -102.1, -157.7], [-276.5, -281.7, -182.3], [-54.2, -214.3, -122.7], [-182.0, 54.1, -90.2], [-39.8, 54.8, -290.4], [21.3, 168.7, -167.9], [190.7, 29.9, -304.2], [135.6, -108.5, -213.0], [221.5, -28.2, -25.9], [-211.9, -48.6, 120.5], [-147.5, 10.7, 338.6], [93.3, 26.5, 383.7], [44.1, 191.4, 333.7], [221.0, 168.1, 47.8]]}

ClCCC=C=CBr

Energy above the relaxed shape: 114 zJ

{"atoms": ["Cl", "C", "C", "C", "C", "C", "Br", "H", "H", "H", "H", "H", "H"],
 "forces": [[0.622, 0.56, -0.833], [-1.003, 3.486, 2.545], [3.549, -5.605, 2.621], [0.816, -0.424, 4.689], [-1.372, 3.122, -12.738], [0.508, -0.282, 7.557], [0.127, -0.728, -0.3], [-0.315, -2.212, 0.215], [-0.085, -1.118, -2.057], [-1.128, 4.382, -1.606], [-0.673, 0.229, -0.455], [-1.131, -0.548, 0.524], [0.084, -0.862, -0.164]],
 "positions": [[265.9, 95.8, -154.2], [132.6, 36.9, -56.3], [-0.7, 41.1, -132.5], [-113.0, -12.8, -49.9], [-101.7, -52.0, 82.2], [-87.1, -103.6, 193.4], [-102.7, 22.4, 344.6], [166.5, -55.9, -19.9], [128.2, 103.2, 36.7], [-15.6, 137.0, -162.5], [16.6, -23.7, -218.5], [-206.5, -4.0, -101.4], [-65.0, -201.3, 229.0]]}